Calculated conformers (gas phase, atoms numbered as in the SMILES, hydrogens last, ±0.4 kJ/mol)

Cc1n[nH]c2c1[C@H]([C@H](O)C1CCC1)C[C@H](S(C)(=O)=O)C2

conformer	shape	energy above the lowest (kJ/mol)
1	C6-C7-C8-O9 -56°; C7-C8-O9-H27 51°; C7-C8-C10-C11 -166°; C14-C15-S16-C17 65°	0.0
2	C6-C7-C8-O9 -56°; C7-C8-O9-H27 51°; C7-C8-C10-C11 81°; C14-C15-S16-C17 65°	1.6
3	C6-C7-C8-O9 -56°; C7-C8-O9-H27 52°; C7-C8-C10-C11 -62°; C14-C15-S16-C17 175°	1.8
4	C6-C7-C8-O9 -55°; C7-C8-O9-H27 52°; C7-C8-C10-C11 -174°; C14-C15-S16-C17 174°	3.7
5	C6-C7-C8-O9 -55°; C7-C8-O9-H27 51°; C7-C8-C10-C11 -70°; C14-C15-S16-C17 175°	6.0

Cc1n[nH]c2c1[C@H]([C@H](O)C1CCC1)C[C@@H](S(C)(=O)=O)C2

conformer	shape	energy above the lowest (kJ/mol)
1	C6-C7-C8-O9 -51°; C7-C8-O9-H27 57°; C7-C8-C10-C11 -60°; C14-C15-S16-C17 -171°	0.0
2	C6-C7-C8-O9 -50°; C7-C8-O9-H27 57°; C7-C8-C10-C11 -164°; C14-C15-S16-C17 57°	2.2
3	C6-C7-C8-O9 -75°; C7-C8-O9-H27 175°; C7-C8-C10-C11 -172°; C14-C15-S16-C17 -69°	2.5
4	C6-C7-C8-O9 -58°; C7-C8-O9-H27 55°; C7-C8-C10-C11 -166°; C14-C15-S16-C17 77°	3.6
5	C6-C7-C8-O9 -73°; C7-C8-O9-H27 161°; C7-C8-C10-C11 -178°; C14-C15-S16-C17 -69°	6.3

Cc1n[nH]c2c1[C@H]([C@@H](O)C1CCC1)C[C@@H](S(C)(=O)=O)C2

conformer	shape	energy above the lowest (kJ/mol)
1	C6-C7-C8-O9 -48°; C7-C8-O9-H27 59°; C7-C8-C10-C11 66°; C14-C15-S16-C17 -172°	0.0
2	C6-C7-C8-O9 -59°; C7-C8-O9-H27 166°; C7-C8-C10-C11 71°; C14-C15-S16-C17 -68°	3.2
3	C6-C7-C8-O9 48°; C7-C8-O9-H27 -57°; C7-C8-C10-C11 77°; C14-C15-S16-C17 -67°	4.2
4	C6-C7-C8-O9 46°; C7-C8-O9-H27 -59°; C7-C8-C10-C11 74°; C14-C15-S16-C17 56°	5.9
5	C6-C7-C8-O9 170°; C7-C8-O9-H27 -61°; C7-C8-C10-C11 171°; C14-C15-S16-C17 -175°	8.1